One bond to hydrogen stretched or pressed, computed positions (Å) and forces (eV/Å, ±0.009). Atoms in the order of the SMILES, hydrogens last

molecule                 bond    relaxed length (Å)  length (Å)  force on H, away from its neighbour (eV/Å)  energy above the relaxed shape (eV)
O=C(CBr)OCC(F)(F)F       C6–H14  1.09                0.96        6.49                                        0.37
N#CCC[C@H](O)[C@H](O)Br  C3–H10  1.09                1.31        -3.99                                       0.53

# O=C(CBr)OCC(F)(F)F

atom x y z Fx Fy Fz
O1 -2.12 0.09 0.15 -0.04 0.04 0.02
C2 -1.19 -0.54 -0.28 0.07 -0.01 -0.02
C3 -1.30 -1.86 -0.99 0.01 0.00 0.00
Br4 -0.97 -3.28 0.29 0.01 0.00 0.00
O5 0.09 -0.15 -0.18 0.00 -0.13 -0.03
C6 0.27 1.06 0.53 3.13 -4.60 2.73
C7 1.75 1.37 0.50 0.09 -0.12 0.08
F8 2.47 0.41 1.08 0.00 0.01 -0.01
F9 1.97 2.51 1.16 -0.01 0.02 -0.01
F10 2.20 1.51 -0.75 -0.03 0.02 0.01
H11 -0.55 -1.96 -1.77 -0.01 0.00 0.01
H12 -2.31 -1.99 -1.36 -0.01 0.00 -0.01
H13 -0.05 0.96 1.56 0.06 -0.06 0.06
H14 -0.21 1.78 0.12 -3.27 4.84 -2.83

# N#CCC[C@H](O)[C@H](O)Br

atom x y z Fx Fy Fz
N1 -2.57 0.77 1.16 -0.02 0.04 0.02
C2 -2.10 0.01 0.43 0.12 -0.24 -0.01
C3 -1.45 -0.91 -0.51 0.95 -2.71 1.74
C4 -0.24 -0.30 -1.22 0.02 -0.18 0.13
C5 1.01 -0.17 -0.35 0.01 -0.03 0.00
O6 1.32 -1.47 0.10 0.08 0.02 0.02
C7 0.81 0.78 0.82 0.01 -0.01 0.02
O8 0.46 2.01 0.34 0.00 0.00 -0.01
Br9 2.53 0.86 1.82 0.00 -0.01 0.00
H10 -1.09 -1.98 0.15 -1.12 3.26 -2.00
H11 -2.20 -1.22 -1.24 0.04 -0.16 0.10
H12 -0.50 0.68 -1.63 -0.04 0.00 0.02
H13 0.02 -0.95 -2.05 0.00 0.00 0.00
H14 1.81 0.24 -0.98 0.00 0.00 0.00
H15 2.11 -1.40 0.65 -0.03 0.00 -0.03
H16 0.12 0.38 1.56 0.00 0.01 0.00
H17 0.02 2.51 1.04 -0.01 0.00 -0.01